Enthalpies of isomers of C12H20OS (computed, isolated molecules, 298.15 K, from a machine-learned potential, ±1 kJ/mol)

| isomer | relative enthalpy (kJ/mol) |
| --- | --- |
| C[C@H](CO)[C@H]1C[C@H]2C[C@@H]3CC[C@H]3[C@@H]2S1 | 113 |
| C[C@H](CO)[C@H]1C[C@H]2C[C@@H]3CC[C@H]3[C@H]2S1 | 72 |
| C[C@H](CO)[C@H]1C[C@H]2C[C@H]3CC[C@H]3[C@@H]2S1 | 22 |
| C[C@H](CO)[C@H]1C[C@@H]2C[C@@H]3CC[C@@H]3[C@@H]2S1 | 0 |